Geometry, calculated (gas phase, Å, at the energy minimum)

C=C(OP(C)C)[C@@]1(F)C[C@H](C/C=N/O)SN1C(F)(F)F, C10H15F4N2O2PS

Rotational constants (GHz): 0.388, 0.198, 0.162

35
C=C(OP(C)C)[C@@]1(F)C[C@H](C/C=N/O)SN1C(F)(F)F
F 1.5915 0.1330 1.2142
C -0.1354 3.0415 -2.9438
S 0.2526 -2.2600 -0.9596
O -0.9830 -2.7948 4.8560
H -3.0899 2.7689 -3.3760
H -2.3211 1.1777 -3.1549
H -1.9135 -2.5935 4.9748
N -0.8071 -2.6267 3.4746
H 1.7322 -2.1678 1.6513
N 0.9468 -0.6689 -0.8706
H -1.5159 -0.5180 0.4500
F 3.1645 -1.2579 -0.5288
H 1.4441 2.4440 1.2701
C 0.5325 0.0675 0.3150
C -0.5821 -0.7434 0.9606
C -0.2433 -2.2243 0.7780
C 0.6528 2.5630 0.5506
H 1.1256 -3.1491 3.9006
H -1.1493 -2.8235 0.8510
C 2.2895 -0.5771 -1.2861
H -3.5413 1.7613 -1.9980
H 1.1113 -3.7746 1.3801
C 0.3985 -2.8626 3.1440
C 0.8279 -2.7737 1.7139
C -2.7149 2.0546 -2.6423
F 2.6798 0.6929 -1.2940
O -0.8812 1.4520 -0.9398
C 0.1165 1.4842 -0.0154
H -0.0063 2.1114 -3.4968
H 0.3093 3.5563 0.3044
F 2.4106 -1.0653 -2.5218
H -0.6627 -0.4566 2.0063
H -0.4283 3.8386 -3.6283
H 0.8107 3.3207 -2.4823
P -1.4214 2.8700 -1.6572

C=C(S)[C@@H](C(=O)O)c1cccc(C(=O)OC)c1C(C)=O, C14H14O5S

Rotational constants (GHz): 0.593, 0.220, 0.183

34
C=C(S)[C@@H](C(=O)O)c1cccc(C(=O)OC)c1C(C)=O
O -0.7784 -0.1462 2.0687
H -2.9285 0.2366 0.3133
H -3.0047 -1.2141 1.3302
H 0.3030 3.1928 -1.6467
C 1.6410 3.0216 0.2645
H -1.7134 3.4906 1.8742
S 1.1774 4.0455 -1.0996
H -1.6297 -4.3345 1.8474
C 1.1386 -1.5380 -1.9981
H 3.3933 4.1253 0.6797
C 0.0170 -0.4568 -0.1324
C -2.4739 -0.7346 0.5122
H 2.4298 1.5284 -1.4452
C 1.9331 -0.4184 -2.1685
H -2.5496 -1.3265 -0.3959
O -1.5680 2.2308 -0.0202
H -2.4810 -4.2493 0.2770
C 1.7877 0.6693 -1.3152
C 0.7378 1.8674 0.6447
H -0.9623 -5.1526 0.4049
O -0.7773 -3.0887 0.5157
C 0.8341 0.6762 -0.2993
C 0.1978 -1.5627 -0.9722
C 2.7411 3.3113 0.9623
C -1.0525 -0.4614 0.9288
C -1.5131 -4.2909 0.7709
H 2.6761 -0.3908 -2.9522
H 1.2401 -2.4069 -2.6320
C -0.6779 2.4039 0.7733
H 1.0346 1.5432 1.6423
O -0.8265 -3.6057 -1.6695
H 2.9943 2.7359 1.8406
O -0.8105 3.1480 1.8766
C -0.5294 -2.8486 -0.7803

C=C(S)[C@@H]1CC[C@@H](C)[C@H]2NCN[C@H](C(C)(C)C)[C@@H]21, C15H28N2S

Rotational constants (GHz): 0.428, 0.392, 0.246

46
C=C(S)[C@@H]1CC[C@@H](C)[C@H]2NCN[C@H](C(C)(C)C)[C@@H]21
H -0.4700 0.9152 -2.1993
H -3.6953 -0.2066 0.3026
N 0.8507 2.0425 1.1904
C 1.9834 -0.1425 1.5859
C -0.3183 2.6891 0.6141
H -0.3985 -1.6541 1.6752
C 0.7452 0.5920 1.0281
C -2.1332 0.3882 -1.0484
H -4.0520 0.9541 -1.8514
H -0.1928 3.7679 0.6894
H 3.0397 1.5083 2.5267
H -0.7595 -3.4273 1.3429
N -0.6363 2.3789 -0.7718
H -1.8085 -0.8398 -2.8130
C -0.3297 -2.4947 1.0056
H -2.0872 -0.5097 0.9406
H 0.7482 -1.2975 -1.9060
H 2.7272 -2.3397 -0.3720
H -0.1290 0.3080 1.6189
H 1.8328 0.7572 3.5536
H -2.7397 1.1377 0.9062
C 2.5886 0.5542 2.7961
C 3.0078 -0.3679 0.4773
C 2.4776 -1.3079 -0.6184
C -2.6820 0.1950 0.3643
H 1.6823 2.3709 0.7077
C -3.0471 1.3738 -1.7841
S 0.3786 -3.7810 -1.2859
H 1.3518 0.8084 -0.9422
H -0.0977 -4.7049 -0.4444
C 0.2526 -2.3915 -0.1912
H 2.9793 -1.0825 -1.5607
C -0.6839 0.9450 -1.1247
H -1.6976 -1.7478 -1.3000
H 3.2948 0.5971 0.0478
H -3.2621 -1.2364 -1.9021
H -1.1675 2.4110 1.2372
H 0.0374 2.8380 -1.3700
C -2.2166 -0.9399 -1.8049
C 0.9349 -1.1962 -0.8312
H -2.6879 1.5512 -2.8001
C 0.5397 0.2455 -0.4598
H 3.3623 -0.0752 3.2368
H -3.0949 2.3323 -1.2752
H 1.6512 -1.1309 1.9075
H 3.9208 -0.7875 0.9018

C=C(S)[C@@H]1CC[C@H](C)[C@@H]2NCN[C@H](C(C)(C)C)[C@@H]21, C15H28N2S

Rotational constants (GHz): 0.505, 0.343, 0.275

46
C=C(S)[C@@H]1CC[C@H](C)[C@@H]2NCN[C@H](C(C)(C)C)[C@@H]21
C 2.8189 -0.4089 0.5880
H -0.7308 0.5156 1.7958
C 0.4530 0.3706 0.1175
H 1.2203 -1.9651 -1.3865
H -2.5930 0.7264 -1.6792
C 1.7381 -1.0461 -1.6396
H -3.7895 2.0571 1.4884
S -1.2272 -1.4462 -2.6138
C -2.1127 1.2228 0.3951
H -3.4762 -0.2312 -0.5002
H 1.9650 -1.0858 -2.7067
H 1.3494 1.0380 -1.6942
H -2.3568 3.3028 -0.1110
H -0.8012 -2.9830 1.5743
H 1.2977 -0.0425 2.0319
C -3.0662 0.7575 -0.7052
H -0.5213 -1.5604 2.6177
C -2.9478 1.3897 1.6737
H 4.7964 -0.9218 1.2948
C 1.3609 -0.4881 1.0229
C -0.4791 -1.9424 1.5783
H -0.9775 2.5438 -0.9055
N -1.3647 -1.1623 0.7254
H 0.7522 1.4005 0.3279
H 1.4778 -2.4412 1.6061
H -1.3156 0.9785 -4.0492
C -1.5426 2.5897 0.0247
H 0.0754 1.9380 -3.2863
C -0.3276 0.0644 -2.4162
H -0.8905 2.9745 0.8113
H -2.3498 1.8118 2.4824
C 3.0300 -0.9489 -0.8359
H -3.3570 0.4369 2.0179
H 3.6216 -0.6861 2.5916
H 3.4845 -1.9406 -0.7857
N 0.8661 -1.8631 1.0445
H -2.3103 -1.2481 1.0786
H 3.7484 -0.3084 -1.3524
H 3.0498 0.6615 0.5902
H -1.3161 -1.7096 -1.2916
C 3.7572 -1.0799 1.5832
C 0.7924 0.1407 -1.4043
C -0.9551 0.2443 0.7472
C -0.5403 1.0482 -3.2990
H -3.9032 1.4562 -0.7568
H 3.5971 -2.1595 1.6099

C=C(S)[C@@H]1CCC[C@@H](S(C)(=O)=O)[C@@H](CN)C1, C11H21NO2S2

Rotational constants (GHz): 0.787, 0.248, 0.219

37
C=C(S)[C@@H]1CCC[C@@H](S(C)(=O)=O)[C@@H](CN)C1
C -1.1689 -0.6789 1.3143
C 0.9936 0.2677 -1.1031
H 3.2358 1.3160 -3.9102
H 1.5780 -0.6555 -1.1780
H -0.6290 -1.9378 -1.1450
H 0.6174 2.7233 0.0554
H 0.7695 -1.4921 0.7825
H -0.8706 1.0339 -1.8486
C 2.6272 0.5956 -3.3686
C 0.3572 -0.5679 1.1960
C -1.9618 -0.6459 -0.0143
H 0.7371 -0.4944 2.2146
H -2.2304 -0.8705 3.7944
H -0.2400 3.0742 2.3144
H -2.3702 0.3572 -0.1562
H 3.2361 -0.2411 -3.0391
H 1.9435 0.7555 0.7131
C 0.9077 0.6178 0.3902
H -2.8241 -1.3052 0.0939
C -0.3247 0.0894 -1.8482
H -1.9557 -1.2615 -2.0530
H -1.6242 -4.2363 2.2763
H 1.7968 0.2706 -3.9877
H -1.4952 0.1661 1.9223
H -0.1054 -0.1330 -2.8945
S 2.0247 1.4749 -1.9554
C -1.5115 -1.9069 2.1252
H -2.2678 -2.7174 3.9337
S -1.1568 -3.4393 1.3107
C -1.2122 -1.0246 -1.2903
O 3.1595 1.7642 -1.1224
O 1.2041 2.5535 -2.4330
C -2.0345 -1.8371 3.3517
H -0.8666 1.8561 0.4012
C 0.1863 1.9324 0.6746
H 1.2197 2.3800 2.3733
N 0.2555 2.2168 2.1095